## Bonds broken and formed (calculated, isolated molecules, 298.15 K, bond dissociation enthalpies in kcal/mol, ±0.6 kcal/mol)

COc1ccc(OC(C)=O)nn1 + F (hydrogen fluoride) -> CF (fluoromethane) + COc1ccc(OC=O)nn1; broken C-C in COc1ccc(OC(C)=O)nn1 93.4, F-H in F (hydrogen fluoride) 136.3; formed C-F in CF (fluoromethane) 110.3, C-H in COc1ccc(OC=O)nn1 97.4; ΔH 229.7 - 207.7 = 22.0 kcal/mol